## Calculated vibrations (isolated molecules, harmonic)

### N#Cc1ccnc(C(=O)Oc2ccnc(NO)c2)c1, C12H8N4O3

Vibrational wavenumbers, cm⁻¹: 14, 26, 44, 60, 114, 125, 131, 157, 171, 192, 255, 259, 305, 368, 379, 397, 430, 448, 462, 471, 496, 552, 576, 586, 591, 646, 716, 724, 739, 762, 789, 807, 826, 848, 874, 880, 924, 944, 983, 995, 998, 1008, 1018, 1058, 1115, 1118, 1127, 1185, 1218, 1262, 1285, 1306, 1309, 1321, 1328, 1403, 1438, 1450, 1477, 1506, 1525, 1598, 1640, 1643, 1649, 1798, 2288, 3185, 3190, 3220, 3228, 3229, 3256, 3540, 3822
Zero-point energy: 501.3 kJ/mol
Entropy at 298.15 K (vibrations below 60 cm^-1 counted as 60): 536.5 J/(mol K)
Rotational constants (GHz): 0.955, 0.156, 0.143

### N#Cc1ccnc(C[C@@H]2C[C@@H]3CCC[C@@H]3N2)c1, C14H17N3

Vibrational wavenumbers, cm⁻¹: 20, 31, 55, 97, 108, 141, 146, 197, 240, 253, 360, 380, 384, 400, 439, 455, 487, 556, 558, 561, 582, 601, 672, 703, 748, 777, 805, 819, 856, 863, 874, 905, 914, 920, 931, 941, 952, 992, 996, 1004, 1011, 1034, 1068, 1074, 1083, 1108, 1133, 1158, 1163, 1175, 1202, 1206, 1226, 1243, 1262, 1268, 1281, 1298, 1313, 1319, 1329, 1332, 1338, 1347, 1361, 1368, 1384, 1405, 1432, 1447, 1476, 1483, 1489, 1497, 1509, 1511, 1598, 1643, 2286, 2958, 3007, 3036, 3040, 3041, 3050, 3052, 3079, 3092, 3102, 3107, 3111, 3112, 3182, 3209, 3220, 3528
Zero-point energy: 762.6 kJ/mol
Entropy at 298.15 K (vibrations below 60 cm^-1 counted as 60): 502.2 J/(mol K)
Rotational constants (GHz): 0.940, 0.240, 0.207

### N#Cc1ccnc(C[C@@H]2C[C@H]3CCC[C@H]3N2)c1, C14H17N3

Vibrational wavenumbers, cm⁻¹: 20, 37, 60, 100, 111, 140, 158, 201, 237, 274, 330, 380, 388, 400, 439, 458, 489, 558, 563, 570, 595, 651, 690, 713, 749, 776, 811, 816, 844, 860, 876, 902, 912, 924, 932, 937, 954, 977, 992, 996, 1010, 1026, 1043, 1065, 1071, 1106, 1131, 1141, 1174, 1175, 1199, 1209, 1222, 1245, 1255, 1259, 1282, 1287, 1318, 1320, 1324, 1329, 1334, 1346, 1361, 1369, 1378, 1391, 1434, 1464, 1483, 1484, 1490, 1497, 1509, 1511, 1596, 1645, 2285, 3010, 3037, 3039, 3040, 3048, 3052, 3054, 3074, 3090, 3103, 3104, 3106, 3111, 3182, 3204, 3221, 3529
Zero-point energy: 763.2 kJ/mol
Entropy at 298.15 K (vibrations below 60 cm^-1 counted as 60): 499.5 J/(mol K)
Rotational constants (GHz): 1.467, 0.207, 0.192

### N#Cc1ccnc(COc2ccccc2)c1, C13H10N2O

Vibrational wavenumbers, cm⁻¹: 21, 28, 54, 113, 136, 175, 192, 263, 290, 349, 378, 419, 448, 455, 507, 520, 550, 556, 601, 621, 654, 704, 739, 748, 765, 799, 835, 857, 903, 916, 937, 979, 991, 998, 1009, 1015, 1042, 1050, 1093, 1108, 1130, 1169, 1172, 1197, 1247, 1255, 1273, 1299, 1311, 1339, 1360, 1396, 1434, 1491, 1504, 1511, 1533, 1600, 1638, 1646, 1653, 2287, 3058, 3111, 3186, 3186, 3193, 3205, 3211, 3216, 3220, 3221
Zero-point energy: 526.8 kJ/mol
Entropy at 298.15 K (vibrations below 60 cm^-1 counted as 60): 473.6 J/(mol K)
Rotational constants (GHz): 0.841, 0.345, 0.297

### N#Cc1ccnc(N(B(O)O)c2cnc(S)cn2)c1[N+](=O)[O-], C10H7BN6O4S

Vibrational wavenumbers, cm⁻¹: 20, 40, 46, 60, 80, 86, 100, 122, 148, 155, 165, 187, 210, 244, 254, 301, 320, 342, 363, 379, 384, 419, 430, 462, 472, 507, 519, 537, 550, 567, 618, 649, 658, 668, 727, 736, 769, 781, 810, 815, 849, 863, 868, 904, 912, 934, 975, 996, 1025, 1047, 1061, 1087, 1154, 1170, 1178, 1195, 1244, 1279, 1307, 1332, 1346, 1377, 1390, 1413, 1443, 1487, 1495, 1515, 1576, 1592, 1601, 1624, 1643, 2290, 2720, 3189, 3194, 3202, 3227, 3576, 3880
Zero-point energy: 489.6 kJ/mol
Entropy at 298.15 K (vibrations below 60 cm^-1 counted as 60): 599.7 J/(mol K)
Rotational constants (GHz): 0.502, 0.160, 0.143

### N#Cc1ccnc(Nc2cnc(F)nc2Br)c1, C10H5BrFN5

Vibrational wavenumbers, cm⁻¹: 17, 25, 70, 104, 138, 146, 168, 183, 210, 245, 306, 353, 379, 400, 452, 461, 476, 507, 523, 552, 581, 647, 652, 695, 697, 744, 783, 794, 818, 838, 876, 927, 973, 975, 989, 1013, 1103, 1134, 1181, 1220, 1254, 1292, 1315, 1346, 1377, 1398, 1427, 1462, 1523, 1561, 1595, 1607, 1641, 1660, 2289, 3190, 3201, 3232, 3260, 3592
Zero-point energy: 374.3 kJ/mol
Entropy at 298.15 K (vibrations below 60 cm^-1 counted as 60): 503.2 J/(mol K)
Rotational constants (GHz): 0.630, 0.190, 0.146